Conformers (calculated, isolated molecules, atoms numbered as in the SMILES, hydrogens last, ±0.1 kcal/mol):

CC(=O)NC(C)(C)CO:

| conformer | shape | energy above the lowest (kcal/mol) |
| --- | --- | --- |
| 1 | C1-C2-N4-C5 172°; C2-N4-C5-C6 -68°; N4-C5-C8-O9 -85°; C5-C8-O9-H22 55°; hydrogen bond O9-H···O3 1.81 Å | 0.00 |
| 2 | C1-C2-N4-C5 -172°; C2-N4-C5-C6 61°; N4-C5-C8-O9 -53°; C5-C8-O9-H22 -70° | 1.93 |
| 3 | C1-C2-N4-C5 171°; C2-N4-C5-C6 -176°; N4-C5-C8-O9 -59°; C5-C8-O9-H22 160° | 2.66 |
| 4 | C1-C2-N4-C5 -176°; C2-N4-C5-C6 177°; N4-C5-C8-O9 -179°; C5-C8-O9-H22 -88° | 3.18 |
| 5 | C1-C2-N4-C5 176°; C2-N4-C5-C6 -179°; N4-C5-C8-O9 175°; C5-C8-O9-H22 158° | 3.38 |

CC/C=C\[C@H](O)c1cccs1:

| conformer | shape | energy above the lowest (kcal/mol) |
| --- | --- | --- |
| 1 | C1-C2-C3-C4 -104°; C3-C4-C5-O6 -145°; C4-C5-O6-H20 -171°; C4-C5-C7-C8 -108° | 0.00 |
| 2 | C1-C2-C3-C4 -111°; C3-C4-C5-O6 -123°; C4-C5-O6-H20 49°; C4-C5-C7-C8 121° | 0.19 |
| 3 | C1-C2-C3-C4 -106°; C3-C4-C5-O6 -124°; C4-C5-O6-H20 44°; C4-C5-C7-C8 -95° | 0.25 |
| 4 | C1-C2-C3-C4 124°; C3-C4-C5-O6 -136°; C4-C5-O6-H20 -170°; C4-C5-C7-C8 -113° | 0.27 |
| 5 | C1-C2-C3-C4 -112°; C3-C4-C5-O6 -142°; C4-C5-O6-H20 -172°; C4-C5-C7-C8 80° | 0.39 |

O=C(NCF)NCC(F)(F)F:

| conformer | shape | energy above the lowest (kcal/mol) |
| --- | --- | --- |
| 1 | O1-C2-N3-C4 14°; C2-N3-C4-F5 84°; O1-C2-N6-C7 10°; C2-N6-C7-C8 98°; N6-C7-C8-F9 60° | 0.00 |
| 2 | O1-C2-N3-C4 172°; C2-N3-C4-F5 72°; O1-C2-N6-C7 1°; C2-N6-C7-C8 -123°; N6-C7-C8-F9 -177° | 0.02 |
| 3 | O1-C2-N3-C4 -172°; C2-N3-C4-F5 -72°; O1-C2-N6-C7 -6°; C2-N6-C7-C8 -98°; N6-C7-C8-F9 -178° | 0.34 |
| 4 | O1-C2-N3-C4 -8°; C2-N3-C4-F5 -82°; O1-C2-N6-C7 -157°; C2-N6-C7-C8 -102°; N6-C7-C8-F9 -179° | 1.97 |

COc1ccc(C[C@H](CN)P(C)C)cc1:

| conformer | shape | energy above the lowest (kcal/mol) |
| --- | --- | --- |
| 1 | C1-O2-C3-C4 179°; C5-C6-C7-C8 -67°; C6-C7-C8-C9 -55°; C7-C8-C9-N10 -60°; C8-C9-N10-H26 69° | 0.00 |
| 2 | C1-O2-C3-C4 178°; C5-C6-C7-C8 93°; C6-C7-C8-C9 65°; C7-C8-C9-N10 58°; C8-C9-N10-H26 64° | 0.16 |
| 3 | C1-O2-C3-C4 1°; C5-C6-C7-C8 -68°; C6-C7-C8-C9 -66°; C7-C8-C9-N10 166°; C8-C9-N10-H26 -178° | 0.70 |
| 4 | C1-O2-C3-C4 -1°; C5-C6-C7-C8 103°; C6-C7-C8-C9 -55°; C7-C8-C9-N10 92°; C8-C9-N10-H26 177° | 0.71 |
| 5 | C1-O2-C3-C4 0°; C5-C6-C7-C8 -108°; C6-C7-C8-C9 -175°; C7-C8-C9-N10 60°; C8-C9-N10-H26 71° | 0.81 |